Calculated positions (Å), relaxed positions (Å), forces (kJ/mol/Å, ±0.9) and work on the way back, half of force times distance (kJ/mol), a distorted molecule. Atoms in the order of the SMILES, hydrogens last

CC(=O)O[C@@H]1CCC=C[C@@H]1[C@@H]1CO1

27
positions, relaxed positions, forces, work
C -1.738 -2.963 1.087 -1.748 -2.932 0.994 94.5 -149.0 -269.7 9.8
C -0.815 -2.306 -0.082 -0.874 -2.154 0.057 -37.9 261.8 -2.4 20.8
O -0.770 -2.427 -1.327 -0.840 -2.290 -1.140 6.3 9.7 510.4 48.2
O -0.129 -1.136 0.691 -0.127 -1.261 0.730 -233.3 -518.6 -65.2 30.9
C 0.717 -0.413 -0.094 0.733 -0.419 -0.068 202.5 -32.0 55.7 2.4
C 1.760 0.218 0.886 1.751 0.177 0.881 3.6 -265.5 30.6 5.4
C 2.746 1.019 0.092 2.776 0.988 0.097 132.7 317.5 321.8 -2.1
C 2.127 1.906 -0.965 2.110 1.898 -0.894 158.5 -65.6 215.6 6.6
C 0.869 1.712 -1.251 0.842 1.753 -1.284 -215.3 118.5 -50.0 6.2
C -0.138 0.635 -0.702 -0.069 0.654 -0.805 764.8 -92.6 -708.6 62.0
C -1.146 1.159 -0.036 -1.182 1.228 0.038 -491.8 327.5 799.9 49.7
C -2.587 0.786 -0.235 -2.561 0.769 -0.111 175.6 -45.1 166.2 13.0
O -2.036 1.979 -0.717 -2.136 2.011 -0.682 -32.9 96.0 -115.7 1.2
H -1.089 -3.502 1.844 -1.142 -3.399 1.766 -83.0 107.6 -76.5 10.7
H -2.515 -2.281 1.470 -2.442 -2.252 1.486 92.6 -1.0 -3.6 3.3
H -2.271 -3.742 0.481 -2.296 -3.683 0.436 24.6 38.7 82.0 -1.0
H 1.266 -1.134 -0.811 1.232 -1.047 -0.806 -85.2 151.6 55.9 8.2
H 2.210 -0.652 1.551 2.232 -0.624 1.442 -40.8 148.1 -167.1 10.7
H 1.233 0.752 1.640 1.241 0.821 1.601 -52.5 94.2 28.4 2.5
H 3.426 0.390 -0.333 3.464 0.317 -0.425 191.5 -176.3 -122.6 15.7
H 3.481 1.665 0.920 3.389 1.574 0.783 -203.0 -137.9 -229.8 31.4
H 2.731 2.741 -1.324 2.700 2.706 -1.308 -37.0 -31.5 -19.6 1.0
H 0.475 2.506 -1.872 0.409 2.452 -1.987 -64.4 -33.2 -36.2 5.1
H -0.499 0.274 -1.663 -0.543 0.195 -1.675 -38.2 -49.4 -11.5 2.9
H -0.823 1.547 1.153 -0.890 1.665 0.988 -112.7 -83.4 -323.6 25.6
H -2.746 -0.089 -0.834 -2.777 -0.011 -0.832 -40.3 16.1 -78.3 1.2
H -3.134 0.908 0.673 -3.252 0.864 0.717 -78.7 -6.2 14.2 5.1

Sum of the work: 376.2 kJ/mol. Energy above the relaxed shape: 395.3 kJ/mol